Conformers, calculated (gas phase, atoms numbered as in the SMILES, hydrogens last, ±0.004 eV)

CC(C)(C)[C@H]1C[C@H](C=O)OC1=O

conformer: shape, relative energy (eV)
- 1: C1-C2-C5-C6 170°; C6-C7-C8-O9 39°, 0.000
- 2: C1-C2-C5-C6 52°; C6-C7-C8-O9 -96°, 0.050
- 3: C1-C2-C5-C6 -178°; C6-C7-C8-O9 39°, 0.051
- 4: C1-C2-C5-C6 64°; C6-C7-C8-O9 -109°, 0.138

CC(C)(C)[C@H]1C[C@@H](C=O)OC1=O

- 1: C1-C2-C5-C6 -69°; C6-C7-C8-O9 -89°, 0.000
- 2: C1-C2-C5-C6 178°; C6-C7-C8-O9 -42°, 0.041
- 3: C1-C2-C5-C6 170°; C6-C7-C8-O9 107°, 0.105
- 4: C1-C2-C5-C6 -59°; C6-C7-C8-O9 115°, 0.139

CC(C)(C)[C@H]1C[C@H](CN)C(=O)O1

- 1: C1-C2-C5-C6 -53°; C6-C7-C8-N9 -62°; C7-C8-N9-H28 -77°, 0.000
- 2: C1-C2-C5-C6 -174°; C6-C7-C8-N9 177°; C7-C8-N9-H28 52°, 0.047
- 3: C1-C2-C5-C6 178°; C6-C7-C8-N9 -178°; C7-C8-N9-H28 51°, 0.050
- 4: C1-C2-C5-C6 -53°; C6-C7-C8-N9 -63°; C7-C8-N9-H28 59°, 0.056
- 5: C1-C2-C5-C6 -174°; C6-C7-C8-N9 67°; C7-C8-N9-H28 -71°, 0.075

CC(C)(C)[C@H]1C[C@H](CO)C(=O)O1

- 1: C1-C2-C5-C6 68°; C6-C7-C8-O9 178°; C7-C8-O9-H28 53°; hydrogen bond O9-H···O11 2.08 Å, 0.000
- 2: C1-C2-C5-C6 178°; C6-C7-C8-O9 -179°; C7-C8-O9-H28 45°; hydrogen bond O9-H···O11 2.15 Å, 0.047
- 3: C1-C2-C5-C6 -61°; C6-C7-C8-O9 -56°; C7-C8-O9-H28 -83°, 0.063
- 4: C1-C2-C5-C6 68°; C6-C7-C8-O9 64°; C7-C8-O9-H28 177°, 0.100
- 5: C1-C2-C5-C6 -62°; C6-C7-C8-O9 64°; C7-C8-O9-H28 73°, 0.115

CC(C)(C)[C@H]1C[C@@H](CO)C(=O)O1

- 1: C1-C2-C5-C6 178°; C6-C7-C8-O9 -179°; C7-C8-O9-H28 -55°; hydrogen bond O9-H···O11 2.09 Å, 0.000
- 2: C1-C2-C5-C6 177°; C6-C7-C8-O9 62°; C7-C8-O9-H28 74°, 0.013
- 3: C1-C2-C5-C6 178°; C6-C7-C8-O9 -64°; C7-C8-O9-H28 -177°, 0.100
- 4: C1-C2-C5-C6 60°; C6-C7-C8-O9 -67°; C7-C8-O9-H28 72°, 0.139

CC(C)(C)[C@H]1C[C@H](Cc2ccccc2)OC1=O

- 1: C1-C2-C5-C6 170°; C6-C7-C8-C9 -51°; C7-C8-C9-C10 -79°, 0.000
- 2: C1-C2-C5-C6 170°; C6-C7-C8-C9 71°; C7-C8-C9-C10 -104°, 0.065
- 3: C1-C2-C5-C6 -56°; C6-C7-C8-C9 -52°; C7-C8-C9-C10 -73°, 0.083
- 4: C1-C2-C5-C6 -179°; C6-C7-C8-C9 174°; C7-C8-C9-C10 -100°, 0.113